Deprotonation enthalpy by substituent (computed, gas phase, 298.15 K, ±0.5 kcal/mol):

substituent: molecule; product; deprotonation enthalpy (kcal/mol)
hydroxymethyl: O=C(O)CC(=O)CCO; O=C(O)CC(=O)[CH-]CO; 333.4
nitro: O=C(O)CC(=O)C[N+](=O)[O-]; O=C(O)CC(=O)[CH-][N+](=O)[O-]; 314.1
cyano: N#CCC(=O)CC(=O)O; N#C[CH-]C(=O)CC(=O)O; 318.0
acetyl: CC(=O)CC(=O)CC(=O)O; CC(=O)[CH-]C(=O)CC(=O)O; 322.2
methoxycarbonyl: COC(=O)CC(=O)CC(=O)O; COC(=O)[CH-]C(=O)CC(=O)O; 323.0